## Calculated conformers of CS[C@@]1(C(F)F)C[C@@H](NC(=O)c2ncns2)S[C@@H]1S(N)(=O)=O (isolated molecules, atoms numbered as in the SMILES, hydrogens last, from a machine-learned potential, ±0.4 kJ/mol)

conformer  shape                                                                                         energy above the lowest (kJ/mol)
1          C1-S2-C3-C4 87°; S2-C3-C4-F5 -57°; C7-C8-N9-C10 -134°; C8-N9-C10-O11 4°; N9-C10-C12-N13 4°    0.0
2          C1-S2-C3-C4 -77°; S2-C3-C4-F5 173°; C7-C8-N9-C10 -121°; C8-N9-C10-O11 4°; N9-C10-C12-N13 -1°  7.0
3          C1-S2-C3-C4 53°; S2-C3-C4-F5 50°; C7-C8-N9-C10 -107°; C8-N9-C10-O11 4°; N9-C10-C12-N13 0°     10.7
4          C1-S2-C3-C4 -74°; S2-C3-C4-F5 -50°; C7-C8-N9-C10 -112°; C8-N9-C10-O11 2°; N9-C10-C12-N13 -2°  12.0
5          C1-S2-C3-C4 87°; S2-C3-C4-F5 61°; C7-C8-N9-C10 -125°; C8-N9-C10-O11 4°; N9-C10-C12-N13 2°     12.2